**Conformers (calculated, gas phase, atoms numbered as in the SMILES, hydrogens last, ±0.004 eV)**

CS(=O)(=O)CC(=O)Nc1ccc(S(N)(=O)=O)c(S)c1

conformer	shape	relative energy (eV)
1	C1-S2-C5-C6 -179°; S2-C5-C6-O7 -137°; C5-C6-N8-C9 -179°; C6-N8-C9-C10 173°; C11-C12-S13-N14 -115°; hydrogen bond N8-H···O3 1.99 Å	0.000
2	C1-S2-C5-C6 56°; S2-C5-C6-O7 -130°; C5-C6-N8-C9 180°; C6-N8-C9-C10 180°; C11-C12-S13-N14 114°; hydrogen bond N8-H···O4 2.02 Å	0.009
3	C1-S2-C5-C6 -55°; S2-C5-C6-O7 128°; C5-C6-N8-C9 179°; C6-N8-C9-C10 7°; C11-C12-S13-N14 -113°; hydrogen bond N8-H···O4 2.03 Å	0.010
4	C1-S2-C5-C6 -56°; S2-C5-C6-O7 128°; C5-C6-N8-C9 178°; C6-N8-C9-C10 -171°; C11-C12-S13-N14 110°; hydrogen bond N8-H···O3 2.02 Å	0.029
5	C1-S2-C5-C6 -56°; S2-C5-C6-O7 128°; C5-C6-N8-C9 179°; C6-N8-C9-C10 8°; C11-C12-S13-N14 9°; hydrogen bond N8-H···O4 2.02 Å	0.103

CS(=O)(=O)CC(=O)O[C@@H]1SCC[C@@H]1C(=O)O

conformer	shape	relative energy (eV)
1	C1-S2-C5-C6 -85°; S2-C5-C6-O7 -123°; C5-C6-O8-C9 -175°; C6-O8-C9-S10 -99°; C12-C13-C14-O15 -2°; hydrogen bond O16-H···O3 2.25 Å	0.000
2	C1-S2-C5-C6 66°; S2-C5-C6-O7 -71°; C5-C6-O8-C9 -172°; C6-O8-C9-S10 -106°; C12-C13-C14-O15 4°; hydrogen bond O16-H···O3 2.18 Å	0.010
3	C1-S2-C5-C6 48°; S2-C5-C6-O7 -86°; C5-C6-O8-C9 -171°; C6-O8-C9-S10 -119°; C12-C13-C14-O15 -175°; hydrogen bond O16-H···O4 2.15 Å	0.011
4	C1-S2-C5-C6 -58°; S2-C5-C6-O7 94°; C5-C6-O8-C9 164°; C6-O8-C9-S10 -64°; C12-C13-C14-O15 7°	0.066
5	C1-S2-C5-C6 -69°; S2-C5-C6-O7 66°; C5-C6-O8-C9 -178°; C6-O8-C9-S10 -154°; C12-C13-C14-O15 -40°	0.140

CS(=O)(=O)CC(=O)O[C@@H]1SCC[C@H]1C(=O)O

conformer	shape	relative energy (eV)
1	C1-S2-C5-C6 69°; S2-C5-C6-O7 -77°; C5-C6-O8-C9 -176°; C6-O8-C9-S10 -76°; C12-C13-C14-O15 133°	0.000
2	C1-S2-C5-C6 57°; S2-C5-C6-O7 -95°; C5-C6-O8-C9 -161°; C6-O8-C9-S10 -116°; C12-C13-C14-O15 120°	0.017
3	C1-S2-C5-C6 -84°; S2-C5-C6-O7 -122°; C5-C6-O8-C9 -173°; C6-O8-C9-S10 -170°; C12-C13-C14-O15 125°	0.028
4	C1-S2-C5-C6 69°; S2-C5-C6-O7 -42°; C5-C6-O8-C9 -171°; C6-O8-C9-S10 -137°; C12-C13-C14-O15 21°	0.096

CS(=O)(=O)CC(=O)c1cccnc1N[C@@H](O)/C=N/[C@@H]1CCCSC1

conformer	shape	relative energy (eV)
1	C1-S2-C5-C6 -68°; S2-C5-C6-O7 72°; C5-C6-C8-C9 -146°; N12-C13-N14-C15 -4°; C13-N14-C15-O16 64°; N18 on C19 equatorial; hydrogen bond N14-H···O4 1.94 Å; hydrogen bond O16-H···N12 2.09 Å	0.000
2	C1-S2-C5-C6 151°; S2-C5-C6-O7 -102°; C5-C6-C8-C9 0°; N12-C13-N14-C15 8°; C13-N14-C15-O16 112°; N18 on C19 equatorial; hydrogen bond N14-H···O7 1.85 Å; hydrogen bond O16-H···N18 2.00 Å	0.000
3	C1-S2-C5-C6 66°; S2-C5-C6-O7 -73°; C5-C6-C8-C9 147°; N12-C13-N14-C15 7°; C13-N14-C15-O16 158°; N18 on C19 equatorial; hydrogen bond N14-H···O3 1.95 Å; hydrogen bond O16-H···N18 1.99 Å	0.019
4	C1-S2-C5-C6 -39°; S2-C5-C6-O7 97°; C5-C6-C8-C9 4°; N12-C13-N14-C15 12°; C13-N14-C15-O16 -67°; hydrogen bond N14-H···O7 1.87 Å; hydrogen bond O16-H···N12 2.10 Å	0.022
5	C1-S2-C5-C6 -61°; S2-C5-C6-O7 89°; C5-C6-C8-C9 7°; N12-C13-N14-C15 -3°; C13-N14-C15-O16 65°; hydrogen bond N14-H···O7 1.88 Å; hydrogen bond O16-H···N12 2.16 Å	0.060

CS(=O)(=O)CC(=O)c1cccnc1N[C@@H](O)/C=N\[C@@H]1CCCSC1

conformer	shape	relative energy (eV)
1	C1-S2-C5-C6 62°; S2-C5-C6-O7 -89°; C5-C6-C8-C9 -9°; N12-C13-N14-C15 3°; C13-N14-C15-O16 -59°; N18 on C19 equatorial; hydrogen bond N14-H···O7 1.88 Å; hydrogen bond O16-H···N12 2.09 Å	0.000
2	C1-S2-C5-C6 -147°; S2-C5-C6-O7 104°; C5-C6-C8-C9 2°; N12-C13-N14-C15 -5°; C13-N14-C15-O16 68°; N18 on C19 equatorial; hydrogen bond N14-H···O7 1.89 Å; hydrogen bond O16-H···N12 2.22 Å	0.005
3	C1-S2-C5-C6 62°; S2-C5-C6-O7 -89°; C5-C6-C8-C9 -8°; N12-C13-N14-C15 -8°; C13-N14-C15-O16 163°; N18 on C19 equatorial; hydrogen bond N14-H···O7 1.88 Å	0.106
4	C1-S2-C5-C6 -150°; S2-C5-C6-O7 118°; C5-C6-C8-C9 -28°; N12-C13-N14-C15 148°; C13-N14-C15-O16 124°; N18 on C19 equatorial; hydrogen bond O16-H···O7 2.00 Å	0.195
5	C1-S2-C5-C6 -151°; S2-C5-C6-O7 103°; C5-C6-C8-C9 2°; N12-C13-N14-C15 -4°; C13-N14-C15-O16 68°; N18 on C19 equatorial; hydrogen bond N14-H···O7 1.88 Å; hydrogen bond O16-H···N12 2.22 Å	0.247

CS(=O)(=O)CC(=O)c1cccnc1N[C@@H](O)/C=N\[C@H]1CCCSC1

conformer	shape	relative energy (eV)
1	C1-S2-C5-C6 -61°; S2-C5-C6-O7 88°; C5-C6-C8-C9 9°; N12-C13-N14-C15 -1°; C13-N14-C15-O16 65°; N18 on C19 equatorial; hydrogen bond N14-H···O7 1.88 Å; hydrogen bond O16-H···N12 2.19 Å	0.000
2	C1-S2-C5-C6 -64°; S2-C5-C6-O7 88°; C5-C6-C8-C9 8°; N12-C13-N14-C15 -1°; C13-N14-C15-O16 65°; N18 on C19 axial; hydrogen bond N14-H···O7 1.88 Å; hydrogen bond O16-H···N12 2.21 Å	0.116
3	C1-S2-C5-C6 -146°; S2-C5-C6-O7 105°; C5-C6-C8-C9 1°; N12-C13-N14-C15 2°; C13-N14-C15-O16 -59°; N18 on C19 equatorial; hydrogen bond N14-H···O7 1.87 Å; hydrogen bond O16-H···N12 2.08 Å	0.129
4	C1-S2-C5-C6 -144°; S2-C5-C6-O7 105°; C5-C6-C8-C9 1°; N12-C13-N14-C15 -1°; C13-N14-C15-O16 66°; N18 on C19 axial; hydrogen bond N14-H···O7 1.89 Å; hydrogen bond O16-H···N12 2.24 Å	0.185
5	C1-S2-C5-C6 64°; S2-C5-C6-O7 -74°; C5-C6-C8-C9 148°; N12-C13-N14-C15 -2°; C13-N14-C15-O16 68°; hydrogen bond N14-H···O3 1.91 Å; hydrogen bond O16-H···N12 2.22 Å	0.289